**Bond dissociation enthalpy by substituent, calculated (gas phase, 298.15 K, ±0.6 kcal/mol)**

substituent,molecule,product,bond dissociation enthalpy (kcal/mol)
2-thienyl,C#CCC(O)CC(=O)Cc1cccs1,C#CCC(O)C[C]=O + [CH2]c1cccs1,69.2
ethynyl,C#CCC(=O)CC(O)CC#C,C#C[CH2] + C#CCC(O)C[C]=O,72.1
acetoxy,C#CCC(O)CC(=O)COC(C)=O,C#CCC(O)C[C]=O + [CH2]OC(C)=O,83.4
methyl,C#CCC(O)CC(=O)CC,C#CCC(O)C[C]=O + [CH2]C,85.5
2-oxopropyl,C#CCC(O)CC(=O)CCC(C)=O,C#CCC(O)C[C]=O + [CH2]CC(C)=O,87.6